Enthalpies of isomers, calculated (isolated molecules, 298.15 K)

C7H9NO5 (±0.6 kcal/mol):

| isomer | relative enthalpy (kcal/mol) |
| --- | --- |
| O=C(O)C[C@@H]1CC[C@@H]([N+](=O)[O-])C1=O | 80.9 |
| O=C(O)[C@@H]1CCC(=O)[C@@H]([N+](=O)[O-])C1 | 80.5 |
| O=C(O)[C@@H]1C[C@@H]([N+](=O)[O-])CCC1=O | 78.4 |
| COC(=O)[C@@H]1C(=O)NC(=O)[C@H]1OC | 25.6 |
| CO[C@@H]1C(=O)NC(=O)[C@H]1OC(C)=O | 23.3 |
| COC[C@@H]1C(=O)NC(=O)[C@H]1C(=O)O | 10.9 |
| CC(=O)O[C@@H]1C(=O)NC(=O)[C@H]1CO | 10.3 |
| O=C(O)[C@@H]1C(=O)NC(=O)[C@H]1CCO | 0.0 |

C6H9NO (±0.4 kcal/mol):

| isomer | relative enthalpy (kcal/mol) |
| --- | --- |
| C#C[C@@H]1N[C@H]1COC | 75.5 |
| CC(=O)CC#CCN | 37.1 |
| N/C=C(\C=O)C1CC1 | 23.2 |
| C[C@@](O)(C#N)C1CC1 | 20.4 |
| C=C(C)C1=NCCO1 | 14.9 |
| NC(=O)/C=C\C1CC1 | 13.2 |
| N#CCCCCC=O | 4.5 |
| N#C[C@@H]1CC[C@@H](O)C1 | 0.0 |

C15H20F3N3O (±0.3 kcal/mol):

| isomer | relative enthalpy (kcal/mol) |
| --- | --- |
| CN[C@@H]1[C@H](C(C)(C)C)c2ncc(C(F)(F)F)cc2[C@@H]1C(N)=O | 4.5 |
| CN[C@@H]1[C@@H](C(N)=O)c2cc(C(F)(F)F)cnc2[C@@H]1C(C)(C)C | 2.9 |
| CN[C@@H]1[C@H](C(N)=O)c2cc(C(F)(F)F)cnc2[C@H]1C(C)(C)C | 0.9 |
| CN[C@H]1[C@H](C(C)(C)C)c2ncc(C(F)(F)F)cc2[C@@H]1C(N)=O | 0.0 |

C8H12N2O3 (±0.2 kcal/mol):

| isomer | relative enthalpy (kcal/mol) |
| --- | --- |
| CC(=O)N[C@@H]1CCC=C[C@H]1[N+](=O)[O-] | 0.4 |
| CC(=O)N[C@@H]1CCC=C[C@@H]1[N+](=O)[O-] | 0.0 |

C15H28OS (±0.3 kcal/mol):

| isomer | relative enthalpy (kcal/mol) |
| --- | --- |
| CC(C)[C@@H]1C[C@@H]2CC[C@@H](S)C[C@@H]2C[C@@]1(C)CO | 6.7 |
| CC(C)[C@@H]1C[C@@H]2CC[C@H](S)C[C@@H]2C[C@]1(C)CO | 4.8 |
| CC(C)[C@@H]1C[C@@H]2CC[C@@H](S)C[C@H]2C[C@]1(C)CO | 0.2 |
| CC(C)[C@@H]1C[C@@H]2CC[C@@H](S)C[C@H]2C[C@@]1(C)CO | 0.0 |

C15H22N4O3S2 (±0.3 kcal/mol):

| isomer | relative enthalpy (kcal/mol) |
| --- | --- |
| N[C@@H]1C[C@@H](NC(=O)Nc2cccc(S(N)(=O)=O)c2S)[C@@H]2CCC[C@H]21 | 9.4 |
| N[C@@H]1C[C@@H](NC(=O)Nc2cccc(S(N)(=O)=O)c2S)[C@H]2CCC[C@@H]21 | 8.7 |
| N[C@@H]1C[C@@H](NC(=O)Nc2cccc(S(N)(=O)=O)c2S)[C@H]2CCC[C@H]21 | 2.9 |
| N[C@@H]1C[C@H](NC(=O)Nc2cccc(S(N)(=O)=O)c2S)[C@@H]2CCC[C@@H]21 | 0.0 |

C12H16OSi (±0.2 kcal/mol):

| isomer | relative enthalpy (kcal/mol) |
| --- | --- |
| C=C[C@@H]([SiH3])OC/C=C\c1ccccc1 | 0.8 |
| C=C[C@@H]([SiH3])OC/C=C/c1ccccc1 | 0.0 |

C7H15BrO2Si (±0.5 kcal/mol):

| isomer | relative enthalpy (kcal/mol) |
| --- | --- |
| COC(=O)C[C@@H](Br)[Si](C)(C)C | 11.8 |
| CC(=O)O[C@@H](Br)C[Si](C)(C)C | 7.7 |
| C[Si](C)(C)[C@@H](Br)CCC(=O)O | 0.0 |